**Enthalpies of isomers of C12H16N2O3 (computed, gas phase, 298.15 K, ±0.3 kcal/mol)**

isomer: relative enthalpy (kcal/mol)
COCCN(C)/C=C\c1ccc([N+](=O)[O-])cc1: 4.3
COCCN(C)/C=C/c1ccc([N+](=O)[O-])cc1: 0.0